**Bond strengths, computed (isolated molecules, 298.15 K, some bonds left out, from a machine-learned potential, ±0.02 eV)**

CC(=O)C1CCCCC1[N+](=O)[O-]:

| bond | radicals formed | bond dissociation enthalpy (eV) |
| --- | --- | --- |
| C-N | CC(=O)C1[CH]CCCC1 + O=[N+][O-] | 2.778 |
| C-C | acetyl radical, C[C]=O + O=[N+]([O-])C1[CH]CCCC1 | 3.629 |
| C-C | methyl radical, [CH3] + O=[C]C1CCCCC1[N+](=O)[O-] | 3.761 |
| C-H | CC(=O)[C]1CCCCC1[N+](=O)[O-] + hydrogen atom, [H] | 3.978 |
| C-H | [CH2]C(=O)C1CCCCC1[N+](=O)[O-] + hydrogen atom, [H] | 4.194 |
| C-H | CC(=O)C1CC[CH]CC1[N+](=O)[O-] + hydrogen atom, [H] | 4.314 |
| C-H | CC(=O)C1C[CH]CCC1[N+](=O)[O-] + hydrogen atom, [H] | 4.316 |
| C-H | CC(=O)C1CCC[CH]C1[N+](=O)[O-] + hydrogen atom, [H] | 4.342 |
| C-H | CC(=O)C1[CH]CCCC1[N+](=O)[O-] + hydrogen atom, [H] | 4.345 |

C=COC(C=COC(C)=O)C1CO1:

| bond | radicals formed | bond dissociation enthalpy (eV) |
| --- | --- | --- |
| C-O | C=C[O] + CC(=O)OC=C[CH]C1CO1 | 2.139 |
| C-O | C=COC(C=C[O])C1CO1 + acetyl radical, C[C]=O | 3.237 |
| C-C | C=CO[CH]C=COC(C)=O + [CH]1CO1 | 3.414 |
| C-H | C=CO[C](C=COC(C)=O)C1CO1 + hydrogen atom, [H] | 3.552 |
| C-C | C=COC(C=CO[C]=O)C1CO1 + methyl radical, [CH3] | 4.171 |
| C-H | [CH2]C(=O)OC=CC(OC=C)C1CO1 + hydrogen atom, [H] | 4.270 |
| C-C | C=CO[CH]C1CO1 + [CH]=COC(C)=O | 4.273 |
| C-O | [CH]=CC(OC=C)C1CO1 + CC([O])=O | 4.373 |
| C-O | vinyl radical, [CH]=C + CC(=O)OC=CC([O])C1CO1 | 4.417 |
| C-H | C=COC(C=COC(C)=O)[C]1CO1 + hydrogen atom, [H] | 4.508 |
| C-H | C=COC(C=COC(C)=O)C1[CH]O1 + hydrogen atom, [H] | 4.532 |
| C-H | C=[C]OC(C=COC(C)=O)C1CO1 + hydrogen atom, [H] | 4.744 |
| C-H | C=COC(C=[C]OC(C)=O)C1CO1 + hydrogen atom, [H] | 4.861 |
| C-H | [CH]=COC(C=COC(C)=O)C1CO1 + hydrogen atom, [H] | 4.867 |
| C-H | C=COC([C]=COC(C)=O)C1CO1 + hydrogen atom, [H] | 4.923 |

COC(=O)CC(Cc1ccccc1)C(=O)NCO:

| bond | radicals formed | bond dissociation enthalpy (eV) |
| --- | --- | --- |
| C-C | COC(=O)C[CH]C(=O)NCO + benzyl radical, [CH2]c1ccccc1 | 3.206 |
| C-C | [CH2]C(=O)OC + O=C([CH]Cc1ccccc1)NCO | 3.485 |
| C-O | methyl radical, [CH3] + [O]C(=O)CC(Cc1ccccc1)C(=O)NCO | 3.775 |
| C-H | COC(=O)CC([CH]c1ccccc1)C(=O)NCO + hydrogen atom, [H] | 3.848 |
| C-C | COC(=O)C[CH]Cc1ccccc1 + O=[C]NCO | 3.868 |
| C-H | COC(=O)CC(Cc1ccccc1)C(=O)N[CH]O + hydrogen atom, [H] | 3.934 |
| C-O | [CH2]NC(=O)C(CC(=O)OC)Cc1ccccc1 + hydroxyl radical, [OH] | 3.978 |
| C-H | COC(=O)C[C](Cc1ccccc1)C(=O)NCO + hydrogen atom, [H] | 3.999 |
| C-H | COC(=O)[CH]C(Cc1ccccc1)C(=O)NCO + hydrogen atom, [H] | 4.064 |
| C-C | CO[C]=O + [CH2]C(Cc1ccccc1)C(=O)NCO | 4.077 |
| C-N | COC(=O)CC(Cc1ccccc1)C([NH])=O + [CH2]O | 4.226 |
| C-N | COC(=O)CC([C]=O)Cc1ccccc1 + [NH]CO | 4.282 |
| C-H | [CH2]OC(=O)CC(Cc1ccccc1)C(=O)NCO + hydrogen atom, [H] | 4.322 |
| C-O | methoxy radical, C[O] + O=[C]CC(Cc1ccccc1)C(=O)NCO | 4.357 |
| C-C | [CH2]C(CC(=O)OC)C(=O)NCO + phenyl radical, [c]1ccccc1 | 4.443 |
| O-H | COC(=O)CC(Cc1ccccc1)C(=O)NC[O] + hydrogen atom, [H] | 4.614 |
| N-H | COC(=O)CC(Cc1ccccc1)C(=O)[N]CO + hydrogen atom, [H] | 4.716 |
| C-H | COC(=O)CC(Cc1[c]cccc1)C(=O)NCO + hydrogen atom, [H] | 4.876 |
| C-H | COC(=O)CC(Cc1cc[c]cc1)C(=O)NCO + hydrogen atom, [H] | 4.882 |
| C-H | COC(=O)CC(Cc1c[c]ccc1)C(=O)NCO + hydrogen atom, [H] | 4.884 |

Cc1cccc(CCl)c1:

| bond | radicals formed | bond dissociation enthalpy (eV) |
| --- | --- | --- |
| C-Cl | [CH2]c1cccc(C)c1 + chlorine atom, [Cl] | 3.108 |
| C-H | Cc1cccc([CH]Cl)c1 + hydrogen atom, [H] | 3.742 |
| C-H | [CH2]c1cccc(CCl)c1 + hydrogen atom, [H] | 3.889 |
| C-C | Cc1c[c]ccc1 + [CH2]Cl | 4.365 |
| C-C | methyl radical, [CH3] + ClCc1c[c]ccc1 | 4.486 |
| C-H | Cc1c[c]cc(CCl)c1 + hydrogen atom, [H] | 4.888 |
| C-H | Cc1[c]ccc(CCl)c1 + hydrogen atom, [H] | 4.893 |
| C-H | Cc1[c]c(CCl)ccc1 + hydrogen atom, [H] | 4.900 |
| C-H | Cc1cc[c]c(CCl)c1 + hydrogen atom, [H] | 4.918 |

C=CCCC(C)C(N)=O:

| bond | radicals formed | bond dissociation enthalpy (eV) |
| --- | --- | --- |
| C-C | allyl radical, [CH2]C=C + [CH2]C(C)C(N)=O | 3.323 |
| C-C | [CH2]CC=C + C[CH]C(N)=O | 3.638 |
| C-C | C=CCC[CH]C(N)=O + methyl radical, [CH3] | 3.666 |
| C-H | C=C[CH]CC(C)C(N)=O + hydrogen atom, [H] | 3.724 |
| C-C | C=CCC[CH]C + N[C]=O | 3.771 |
| C-H | C=CCC[C](C)C(N)=O + hydrogen atom, [H] | 4.036 |
| C-H | C=CC[CH]C(C)C(N)=O + hydrogen atom, [H] | 4.310 |
| C-N | C=CCCC(C)[C]=O + amino radical, [NH2] | 4.314 |
| C-C | vinyl radical, [CH]=C + [CH2]CC(C)C(N)=O | 4.406 |
| C-H | [CH2]C(CCC=C)C(N)=O + hydrogen atom, [H] | 4.439 |
| C-H | C=[C]CCC(C)C(N)=O + hydrogen atom, [H] | 4.665 |
| C-H | [CH]=CCCC(C)C(N)=O + hydrogen atom, [H] | 4.808 |
| N-H | C=CCCC(C)C([NH])=O + hydrogen atom, [H] | 4.929 |

CC(C)(C)COC(=O)OCCO:

| bond | radicals formed | bond dissociation enthalpy (eV) |
| --- | --- | --- |
| C-C | methyl radical, [CH3] + C[C](C)COC(=O)OCCO | 3.803 |
| C-C | [CH2]OC(=O)OCC(C)(C)C + [CH2]O | 3.807 |
| C-C | tert-butyl radical, C[C](C)C + [CH2]OC(=O)OCCO | 3.845 |
| C-O | CC(C)(C)COC([O])=O + [CH2]CO | 3.928 |
| C-H | CC(C)(C)COC(=O)OC[CH]O + hydrogen atom, [H] | 3.958 |
| C-O | [CH2]C(C)(C)C + [O]C(=O)OCCO | 3.974 |
| C-O | [CH2]COC(=O)OCC(C)(C)C + hydroxyl radical, [OH] | 4.168 |
| C-H | CC(C)(C)[CH]OC(=O)OCCO + hydrogen atom, [H] | 4.307 |
| C-H | CC(C)(C)COC(=O)O[CH]CO + hydrogen atom, [H] | 4.309 |
| C-O | CC(C)(C)CO[C]=O + [O]CCO | 4.430 |
| C-O | CC(C)(C)C[O] + O=[C]OCCO | 4.434 |
| C-H | [CH2]C(C)(C)COC(=O)OCCO + hydrogen atom, [H] | 4.455 |
| O-H | CC(C)(C)COC(=O)OCC[O] + hydrogen atom, [H] | 4.639 |

C1CC2CSC2N1:

| bond | radicals formed | bond dissociation enthalpy (eV) |
| --- | --- | --- |
| C-H | [CH]1SC2NCCC12 + hydrogen atom, [H] | 3.943 |
| C-H | [CH]1CC2CSC2N1 + hydrogen atom, [H] | 3.962 |
| N-H | C1CC2CSC2[N]1 + hydrogen atom, [H] | 4.049 |
| C-H | C1CC2CS[C]2N1 + hydrogen atom, [H] | 4.129 |
| C-H | [CH]1CNC2SCC12 + hydrogen atom, [H] | 4.211 |
| C-H | C1C[C]2CSC2N1 + hydrogen atom, [H] | 4.254 |

O=[N+]([O-])C=CCc1ccco1:

| bond | radicals formed | bond dissociation enthalpy (eV) |
| --- | --- | --- |
| C-N | O=[N+][O-] + [CH]=CCc1ccco1 | 3.139 |
| C-H | O=[N+]([O-])C=C[CH]c1ccco1 + hydrogen atom, [H] | 3.228 |
| C-C | [CH]=C[N+](=O)[O-] + [CH2]c1ccco1 | 3.862 |
| C-C | [CH2]C=C[N+](=O)[O-] + [c]1ccco1 | 4.171 |
| C-H | O=[N+]([O-])C=[C]Cc1ccco1 + hydrogen atom, [H] | 4.802 |
| C-H | O=[N+]([O-])[C]=CCc1ccco1 + hydrogen atom, [H] | 5.104 |
| C-H | O=[N+]([O-])C=CCc1[c]cco1 + hydrogen atom, [H] | 5.209 |
| C-H | O=[N+]([O-])C=CCc1cc[c]o1 + hydrogen atom, [H] | 5.213 |
| C-H | O=[N+]([O-])C=CCc1c[c]co1 + hydrogen atom, [H] | 5.213 |